Computed electron affinities of radicals (gas phase, 298.15 K, ±0.5 kcal/mol)

| radical | anion | electron affinity (kcal/mol) |
| --- | --- | --- |
| CCc1nc([NH])c[nH]1 | CCc1nc([NH-])c[nH]1 | 20.1 |
| CCc1nc([O])c[nH]1 | CCc1nc([O-])c[nH]1 | 35.0 |
| CCC1=NC(N)=C[N]1 | CCc1nc(N)c[n-]1 | 42.8 |
| CCC1=NC(O)=C[N]1 | CCc1nc(O)c[n-]1 | 49.3 |
| CCC1=NC(F)=C[N]1 | CCc1nc(F)c[n-]1 | 58.8 |